## Bond lengths and angles (computed, gas phase, atoms numbered as in the SMILES, hydrogens last)

### CN(C)C[C@@](N)(C#N)c1ccc(N)cc1

bond: length (Å)
C1-N2: 1.456
N2-C3: 1.454
N2-C4: 1.456
C4-C5: 1.544
C5-N6: 1.456
C5-C7: 1.484
C7#N8: 1.157
C5-C9: 1.520
C9:C10: 1.395
C10:C11: 1.387
C11:C12: 1.397
C12-N13: 1.395
C12:C14: 1.395
C14:C15: 1.388
C15:C9: 1.392
C1-H16: 1.089
C1-H17: 1.100
C1-H18: 1.086
C3-H19: 1.100
C3-H20: 1.088
C3-H21: 1.089
C4-H22: 1.096
C4-H23: 1.090
N6-H24: 1.012
N6-H25: 1.014
C10-H26: 1.081
C11-H27: 1.082
N13-H28: 1.006
N13-H29: 1.006
C14-H30: 1.082
C15-H31: 1.082

angle: value (degrees)
C1-N2-C3: 110.2
C1-N2-C4: 112.2
C3-N2-C4: 111.7
N2-C4-C5: 112.4
C4-C5-N6: 106.6
C4-C5-C7: 109.2
C4-C5-C9: 109.1
N6-C5-C7: 111.2
N6-C5-C9: 111.0
C7-C5-C9: 109.6
C5-C7-N8: 178.6
C5-C9-C10: 119.3
C5-C9-C15: 122.1
C10-C9-C15: 118.4

### Cc1ccc([C@@H]2CC[C@@H](C3CC3)C2=O)cc1

bond: length (Å)
C1-C2: 1.503
C2:C3: 1.391
C3:C4: 1.393
C4:C5: 1.392
C5-C6: 1.505
C6-C7: 1.529
C7-C8: 1.530
C8-C9: 1.529
C9-C10: 1.499
C10-C11: 1.498
C11-C12: 1.504
C9-C13: 1.530
C13=O14: 1.205
C5:C15: 1.398
C15:C16: 1.387
C16:C2: 1.396
C13-C6: 1.537
C12-C10: 1.505
C1-H17: 1.088
C1-H18: 1.091
C1-H19: 1.089
C3-H20: 1.083
C4-H21: 1.081
C6-H22: 1.099
C7-H23: 1.088
C7-H24: 1.092
C8-H25: 1.093
C8-H26: 1.088
C9-H27: 1.098
C10-H28: 1.083
C11-H29: 1.079
C11-H30: 1.078
C12-H31: 1.080
C12-H32: 1.079
C15-H33: 1.080
C16-H34: 1.083

angle: value (degrees)
C1-C2-C3: 121.2
C1-C2-C16: 120.9
C3-C2-C16: 117.9
C2-C3-C4: 121.1
C3-C4-C5: 120.9
C4-C5-C6: 122.0
C4-C5-C15: 118.1
C6-C5-C15: 119.9
C5-C6-C7: 118.3
C5-C6-C13: 114.8
C7-C6-C13: 103.2
C6-C7-C8: 103.6
C7-C8-C9: 103.7
C8-C9-C10: 116.3

### N#CC/C=C/C=C/C=C/S

bond: length (Å)
N1#C2: 1.156
C2-C3: 1.462
C3-C4: 1.503
C4=C5: 1.339
C5-C6: 1.446
C6=C7: 1.348
C7-C8: 1.444
C8=C9: 1.343
C9-S10: 1.744
C3-H11: 1.092
C3-H12: 1.092
C4-H13: 1.084
C5-H14: 1.085
C6-H15: 1.085
C7-H16: 1.085
C8-H17: 1.085
C9-H18: 1.083
S10-H19: 1.338

angle: value (degrees)
N1-C2-C3: 179.0
C2-C3-C4: 113.3
C3-C4-C5: 125.2
C4-C5-C6: 123.5
C5-C6-C7: 123.1
C6-C7-C8: 123.8
C7-C8-C9: 122.7
C8-C9-S10: 127.2

### N#CC/C=C/C=C/C=C\S

bond: length (Å)
N1#C2: 1.156
C2-C3: 1.462
C3-C4: 1.503
C4=C5: 1.339
C5-C6: 1.446
C6=C7: 1.349
C7-C8: 1.442
C8=C9: 1.346
C9-S10: 1.746
C3-H11: 1.092
C3-H12: 1.092
C4-H13: 1.084
C5-H14: 1.085
C6-H15: 1.085
C7-H16: 1.084
C8-H17: 1.084
C9-H18: 1.081
S10-H19: 1.335

angle: value (degrees)
N1-C2-C3: 178.7
C2-C3-C4: 113.2
C3-C4-C5: 125.2
C4-C5-C6: 123.4
C5-C6-C7: 123.1
C6-C7-C8: 123.3
C7-C8-C9: 127.0
C8-C9-S10: 130.0

### N#CC/C=C/C=C\C=C\S

bond: length (Å)
N1#C2: 1.156
C2-C3: 1.462
C3-C4: 1.504
C4=C5: 1.339
C5-C6: 1.448
C6=C7: 1.351
C7-C8: 1.446
C8=C9: 1.344
C9-S10: 1.743
C3-H11: 1.092
C3-H12: 1.092
C4-H13: 1.084
C5-H14: 1.083
C6-H15: 1.083
C7-H16: 1.084
C8-H17: 1.083
C9-H18: 1.083
S10-H19: 1.338

angle: value (degrees)
N1-C2-C3: 178.4
C2-C3-C4: 113.0
C3-C4-C5: 125.1
C4-C5-C6: 123.0
C5-C6-C7: 125.5
C6-C7-C8: 126.2
C7-C8-C9: 121.8
C8-C9-S10: 127.3

### COC(=O)CC(=S)c1ccc([N+](=O)[O-])cc1

bond: length (Å)
C1-O2: 1.435
O2-C3: 1.337
C3=O4: 1.204
C3-C5: 1.514
C5-C6: 1.511
C6=S7: 1.627
C6-C8: 1.482
C8:C9: 1.401
C9:C10: 1.389
C10:C11: 1.384
C11-N12: 1.470
N12=O13: 1.222
N12-O14: 1.222
C11:C15: 1.388
C15:C16: 1.383
C16:C8: 1.401
C1-H17: 1.087
C1-H18: 1.083
C1-H19: 1.086
C5-H20: 1.088
C5-H21: 1.090
C9-H22: 1.080
C10-H23: 1.078
C15-H24: 1.078
C16-H25: 1.080

angle: value (degrees)
C1-O2-C3: 114.5
O2-C3-O4: 124.2
O2-C3-C5: 111.0
O4-C3-C5: 124.7
C3-C5-C6: 113.7
C5-C6-S7: 120.3
C5-C6-C8: 116.9
S7-C6-C8: 122.8
C6-C8-C9: 120.6
C6-C8-C16: 120.4
C9-C8-C16: 118.9
C8-C9-C10: 120.8
C9-C10-C11: 118.5
C10-C11-N12: 118.8